Distorted molecules: calculated positions (Å) and forces (meV/Å, ±9); atoms in the order of the SMILES, hydrogens last

**CC(=O)CC(C)=O**

Energy above the relaxed shape: 4373 meV

atom x y z Fx Fy Fz
C1 0.160 -1.339 1.697 5929 -1023 5085
C2 0.909 -0.736 0.638 -3381 -1179 -2216
O3 1.252 -1.476 -0.231 2592 -1055 -2430
C4 0.568 0.639 0.397 2622 6254 -4691
C5 -0.662 1.019 -0.542 -4215 -5634 5354
C6 -0.621 0.890 -2.156 2039 -1734 4861
O7 -1.730 0.825 0.233 3227 1976 -4481
H8 0.830 -0.953 2.627 -2451 -561 -1047
H9 -0.823 -1.192 1.691 -3848 1546 394
H10 0.324 -2.403 1.758 192 -315 -449
H11 0.484 1.203 1.313 -61 364 -7
H12 1.312 1.241 -0.464 -472 -1752 3059
H13 -0.100 1.861 -2.211 -404 -516 -1965
H14 -1.665 0.691 -2.245 -600 660 -1357
H15 0.009 -0.151 -2.263 -1172 2968 -108

**COc1cc(CCO)[nH]n1**

Energy above the relaxed shape: 9637 meV

atom x y z Fx Fy Fz
C1 3.169 2.633 0.515 -20470 -2009 -9344
O2 2.504 1.428 0.805 4625 -4121 4490
C3 1.400 0.778 0.695 -3183 2270 -3939
C4 0.874 -0.486 0.904 619 -1835 3241
C5 -0.390 -0.463 0.429 -4478 -4565 -270
C6 -1.627 -1.563 0.503 9906 -867 -3165
C7 -1.868 -1.769 -1.018 -19437 1328 14550
O8 -2.675 -0.757 -1.340 -1586 2544 -5180
N9 -0.656 0.533 -0.372 7277 2417 4057
N10 0.502 1.369 -0.074 -1714 3127 -3341
H11 2.824 2.485 -0.746 2318 1654 2777
H12 3.986 2.835 0.772 12055 1966 4274
H13 2.196 3.255 0.776 2982 661 -228
H14 1.100 -1.141 1.718 520 -584 33
H15 -1.003 -2.448 0.886 -1714 898 -166
H16 -2.273 -1.152 1.116 -3837 1328 2525
H17 -2.646 -2.688 -0.680 1708 1006 -2231
H18 -1.180 -2.083 -1.357 16029 -6268 -9227
H19 -2.938 -0.821 -2.326 537 209 2442
H20 -1.367 0.815 -0.937 -2155 843 -1298

**N#C[C@H](O)[C@H](O)CCc1ccccc1**

Energy above the relaxed shape: 4456 meV

atom x y z Fx Fy Fz
N1 -0.560 -4.050 1.551 5796 -6959 1466
C2 -1.253 -3.221 1.394 -6290 7268 -2017
C3 -2.165 -2.046 1.108 1867 -508 506
O4 -3.211 -2.322 0.252 2378 59 -4392
C5 -1.293 -0.852 0.726 -1281 2903 -2763
O6 -0.843 -1.072 -0.678 -2483 -2935 2521
C7 -0.158 -0.457 1.627 3943 -3171 -9854
C8 0.409 0.861 1.433 2159 2951 1369
C9 0.860 1.196 -0.003 6082 -4456 4746
C10 2.141 0.691 -0.510 -3334 -1198 5250
C11 2.454 0.954 -1.756 6907 -3901 -2028
C12 1.765 1.673 -2.607 -5692 2421 1681
C13 0.515 2.219 -2.047 3284 1980 -6756
C14 0.287 2.052 -0.750 -7695 4902 -780
H15 -2.580 -1.804 2.048 -643 345 1140
H16 -2.699 -2.305 -0.725 -2212 -68 3536
H17 -2.025 0.070 0.707 989 -1620 -95
H18 -0.350 -0.392 -1.040 1331 2269 -550
H19 -0.417 -0.604 2.490 -2560 -1534 9605
H20 0.694 -1.251 1.343 -1658 1435 911
H21 -0.323 1.653 1.720 435 -469 -67
H22 1.305 0.911 2.295 -1973 274 -2558
H23 2.686 0.008 0.181 -176 643 -942
H24 3.442 0.381 -2.140 -2112 1603 736
H25 2.047 1.822 -3.567 642 463 -2739
H26 -0.014 2.964 -2.801 639 -1678 2173
H27 -0.684 2.598 -0.412 1657 -1020 -102

**C[Si](C)(C)CN(C=O)CS**

Energy above the relaxed shape: 1115 meV

atom x y z Fx Fy Fz
C1 0.254 1.376 1.587 82 379 -371
Si2 0.968 0.616 0.012 935 722 816
C3 2.866 0.480 0.208 -1492 2667 -5557
C4 0.535 1.608 -1.516 3822 639 938
C5 0.456 -1.158 -0.130 -2174 -2020 1815
N6 -1.064 -1.496 -0.006 3327 1891 -2092
C7 -1.529 -2.096 1.065 -1692 292 870
O8 -2.728 -2.273 1.285 542 -239 -85
C9 -1.890 -0.964 -1.091 -1375 -2614 1765
S10 -2.892 0.447 -0.586 772 1583 -1168
H11 0.544 0.822 2.496 54 370 -361
H12 0.598 2.439 1.624 -145 -804 260
H13 -0.838 1.399 1.545 90 -28 -20
H14 3.302 -0.007 -0.707 -419 176 819
H15 3.336 1.471 0.201 -182 -90 259
H16 3.126 -0.021 1.004 1420 -2642 4244
H17 0.972 2.640 -1.402 -67 -924 -22
H18 1.018 1.169 -2.391 -498 47 -114
H19 -0.456 1.799 -1.567 -3290 128 -698
H20 0.761 -1.637 -1.031 428 -243 -888
H21 0.913 -1.791 0.691 -200 894 -744
H22 -0.735 -2.302 1.773 163 -510 436
H23 -1.208 -0.758 -1.920 -724 146 -44
H24 -2.644 -1.807 -1.226 1019 1099 -710
H25 -3.640 -0.113 0.318 -394 -916 652

**COC[C@H]1COC(=O)[C@@H]1C(C)C**

Energy above the relaxed shape: 314 meV

atom x y z Fx Fy Fz
C1 -0.970 3.247 -2.161 -21 6 -1
O2 -0.772 2.500 -0.981 -20 23 21
C3 -0.420 1.167 -1.261 19 -9 -23
C4 -0.290 0.417 0.049 71 62 15
C5 -1.637 0.333 0.772 482 -814 -434
O6 -2.134 -1.006 0.382 -4214 4199 2471
C7 -1.265 -1.771 -0.074 3394 -1834 -1420
O8 -1.495 -2.914 -0.345 134 -1028 -346
C9 0.066 -1.050 -0.199 355 -158 -110
C10 1.096 -1.673 0.754 35 17 -68
C11 2.482 -1.092 0.505 26 -25 56
C12 0.697 -1.533 2.219 -23 -31 -23
H13 -1.798 2.840 -2.749 4 -5 -4
H14 -0.069 3.251 -2.780 13 3 -2
H15 -1.206 4.265 -1.865 -1 -4 3
H16 0.530 1.132 -1.810 -17 -12 18
H17 -1.187 0.694 -1.891 10 5 5
H18 0.445 0.929 0.667 20 13 4
H19 -1.529 0.367 1.854 -115 -215 -42
H20 -2.328 1.107 0.453 -209 -286 -120
H21 0.420 -1.204 -1.221 53 27 -5
H22 1.117 -2.738 0.508 -9 17 5
H23 2.506 -0.022 0.717 0 5 1
H24 2.793 -1.239 -0.529 -7 -1 -12
H25 3.218 -1.570 1.151 -2 14 -13
H26 -0.292 -1.953 2.409 14 -3 3
H27 0.693 -0.487 2.529 9 29 13
H28 1.408 -2.059 2.854 0 6 9

**CP(C)[C@H]1CC[C@H](c2cccs2)C1**

Energy above the relaxed shape: 5653 meV

atom x y z Fx Fy Fz
C1 1.663 0.463 2.952 10366 450 -1971
P2 1.846 1.772 1.591 -939 -2702 -298
C3 0.758 2.967 2.304 -1197 924 3484
C4 0.542 0.955 0.496 4466 1259 -5476
C5 0.116 1.840 -0.745 6522 -116 1594
C6 -0.500 0.954 -1.611 -6798 -3448 -2740
C7 0.145 -0.514 -1.434 -4116 1802 -9421
C8 -0.851 -1.559 -1.569 -3912 -3376 1603
C9 -1.106 -2.650 -2.448 4306 4868 623
C10 -1.979 -3.581 -2.040 -3468 -4679 -281
C11 -2.600 -3.391 -0.795 4036 3210 -3220
S12 -2.084 -1.868 -0.146 1692 252 -1508
C13 0.781 -0.376 -0.284 10135 2384 6733
H14 2.440 0.731 3.819 -2237 -370 -1428
H15 2.314 -0.472 2.478 -1927 1974 1049
H16 0.777 0.173 3.196 -5410 -1514 1709
H17 -0.264 2.675 2.772 1701 -44 -955
H18 1.362 3.372 3.179 -720 -365 -757
H19 0.578 3.830 1.726 -150 934 -1061
H20 -0.223 0.772 1.027 -5867 -770 4288
H21 1.093 2.208 -1.214 -899 -289 622
H22 -0.349 2.656 -0.415 -2363 3214 896
H23 -1.694 0.896 -1.301 2656 -293 -343
H24 -0.673 1.152 -2.678 732 446 242
H25 0.743 -0.599 -2.424 -292 -156 1735
H26 -0.353 -2.643 -3.243 -790 -714 -259
H27 -2.211 -4.481 -2.774 358 1823 1944
H28 -3.359 -3.798 -0.306 -3010 -2245 1578
H29 2.025 -0.191 -0.531 -2877 -963 596
H30 0.766 -1.180 0.377 0 -1494 1018